# Calculated conformers (gas phase, atoms numbered as in the SMILES, hydrogens last, ±0.004 eV)

## O=C[C@H](/C=C/[N+](=O)[O-])c1ccc([N+](=O)[O-])cc1

conformer: shape, energy above the lowest (eV)
- 1: O1-C2-C3-C4 3°; C2-C3-C4-C5 -135°; C4-C5-N6-O7 1°; C2-C3-C9-C10 -127°; C11-C12-N13-O14 0°, 0.000
- 2: O1-C2-C3-C4 9°; C2-C3-C4-C5 122°; C4-C5-N6-O7 177°; C2-C3-C9-C10 -128°; C11-C12-N13-O14 -1°, 0.015
- 3: O1-C2-C3-C4 9°; C2-C3-C4-C5 129°; C4-C5-N6-O7 0°; C2-C3-C9-C10 58°; C11-C12-N13-O14 180°, 0.015

## O=C[C@H](/C=C/[N+](=O)[O-])c1ccco1

- 1: O1-C2-C3-C4 -8°; C2-C3-C4-C5 -136°; C4-C5-N6-O7 1°; C2-C3-C9-C10 -121°, 0.000
- 2: O1-C2-C3-C4 4°; C2-C3-C4-C5 -125°; C4-C5-N6-O7 -177°; C2-C3-C9-C10 39°, 0.008
- 3: O1-C2-C3-C4 -111°; C2-C3-C4-C5 111°; C4-C5-N6-O7 -179°; C2-C3-C9-C10 -111°, 0.043
- 4: O1-C2-C3-C4 -2°; C2-C3-C4-C5 -9°; C4-C5-N6-O7 -180°; C2-C3-C9-C10 100°, 0.047
- 5: O1-C2-C3-C4 -108°; C2-C3-C4-C5 -109°; C4-C5-N6-O7 179°; C2-C3-C9-C10 6°, 0.064

## O=C[C@H](/C=C\[N+](=O)[O-])c1ccco1

- 1: O1-C2-C3-C4 -5°; C2-C3-C4-C5 155°; C4-C5-N6-O7 0°; C2-C3-C9-C10 -126°, 0.000
- 2: O1-C2-C3-C4 -1°; C2-C3-C4-C5 81°; C4-C5-N6-O7 -7°; C2-C3-C9-C10 -110°, 0.031
- 3: O1-C2-C3-C4 -4°; C2-C3-C4-C5 170°; C4-C5-N6-O7 167°; C2-C3-C9-C10 101°, 0.036
- 4: O1-C2-C3-C4 15°; C2-C3-C4-C5 74°; C4-C5-N6-O7 -6°; C2-C3-C9-C10 34°, 0.059

## O=C[C@H](/C=C/[SiH3])CF

- 1: O1-C2-C3-C4 117°; C2-C3-C4-C5 103°; C2-C3-C7-F8 -175°, 0.000
- 2: O1-C2-C3-C4 121°; C2-C3-C4-C5 -26°; C2-C3-C7-F8 -176°, 0.020
- 3: O1-C2-C3-C4 9°; C2-C3-C4-C5 136°; C2-C3-C7-F8 -57°, 0.038
- 4: O1-C2-C3-C4 -143°; C2-C3-C4-C5 115°; C2-C3-C7-F8 61°, 0.040
- 5: O1-C2-C3-C4 -109°; C2-C3-C4-C5 -110°; C2-C3-C7-F8 54°, 0.066

## O=C[C@H](/C=C/[SiH3])c1ccccc1

- 1: O1-C2-C3-C4 3°; C2-C3-C4-C5 -136°; C2-C3-C7-C8 -127°, 0.000
- 2: O1-C2-C3-C4 9°; C2-C3-C4-C5 120°; C2-C3-C7-C8 -130°, 0.018
- 3: O1-C2-C3-C4 -114°; C2-C3-C4-C5 19°; C2-C3-C7-C8 -97°, 0.022
- 4: O1-C2-C3-C4 10°; C2-C3-C4-C5 126°; C2-C3-C7-C8 51°, 0.083

## O=C[C@H](/C=C/c1ccc(C(F)(F)F)cc1)C1CC1

- 1: O1-C2-C3-C4 -5°; C2-C3-C4-C5 -138°; C4-C5-C6-C7 160°; C8-C9-C10-F11 16°; C2-C3-C16-C17 -78°, 0.000
- 2: O1-C2-C3-C4 -107°; C2-C3-C4-C5 -121°; C4-C5-C6-C7 162°; C8-C9-C10-F11 12°; C2-C3-C16-C17 -84°, 0.008
- 3: O1-C2-C3-C4 7°; C2-C3-C4-C5 130°; C4-C5-C6-C7 16°; C8-C9-C10-F11 -74°; C2-C3-C16-C17 -82°, 0.009
- 4: O1-C2-C3-C4 -99°; C2-C3-C4-C5 -120°; C4-C5-C6-C7 168°; C8-C9-C10-F11 -70°; C2-C3-C16-C17 -85°, 0.010
- 5: O1-C2-C3-C4 -125°; C2-C3-C4-C5 120°; C4-C5-C6-C7 17°; C8-C9-C10-F11 -144°; C2-C3-C16-C17 -150°, 0.026